Proton affinities (calculated, gas phase, 298.15 K, ±2 kJ/mol):

NS(=O)(=O)C1CC(NO)CC(C(=O)O)C1:

| ion formed | atom | proton affinity (kJ/mol) |
| --- | --- | --- |
| NS(=O)(=O)C1CC([NH2+]O)CC(C(=O)O)C1 | N | 887 |

NS(=O)(=O)C1CC2(S(N)(=O)=O)OCCCNC2N1:

| ion formed | atom | proton affinity (kJ/mol) |
| --- | --- | --- |
| NS(=O)(=O)C1CC2(S(N)(=O)=O)OCCC[NH2+]C2N1 | N | 973 |
| NS(=O)(=O)C1CC2(S(N)(=O)=O)OCCCNC2[NH2+]1 | N | 937 |
| NS(=O)(=O)C12CC(S(N)(=O)=[OH+])NC1NCCCO2 | O | 856 |
| NS(=O)(=O)C1CC2(S(N)(=O)=O)[OH+]CCCNC2N1 | O | 824 |

NS(=O)(=O)C1CC2OCCC21:

| ion formed | atom | proton affinity (kJ/mol) |
| --- | --- | --- |
| NS(=O)(=O)C1CC2[OH+]CCC21 | O | 811 |
| NS(=O)(=[OH+])C1CC2OCCC21 | O | 802 |

NS(=O)(=O)C1CCC(B(O)O)CN1:

| ion formed | atom | proton affinity (kJ/mol) |
| --- | --- | --- |
| NS(=O)(=O)C1CCC(B(O)O)C[NH2+]1 | N | 957 |
| NS(=O)(=[OH+])C1CCC(B(O)O)CN1 | O | 836 |
| NS(=O)(=O)C1CCC(B(O)[OH2+])CN1 | O | 776 |

NS(=O)(=O)C1CCC(B(O)O)S1:

| ion formed | atom | proton affinity (kJ/mol) |
| --- | --- | --- |
| NS(=O)(=O)C1CCC(B(O)O)[SH+]1 | S | 827 |
| NS(=O)(=[OH+])C1CCC(B(O)O)S1 | O | 793 |

NS(=O)(=O)C1CCC(C=NO)C1:

| ion formed | atom | proton affinity (kJ/mol) |
| --- | --- | --- |
| NS(=O)(=O)C1CCC(C=[NH+]O)C1 | N | 914 |